Enthalpies of isomers (computed, gas phase, 298.15 K, from a machine-learned potential, ±1.1 kJ/mol):

**C15H27NO3S**

isomer: relative enthalpy (kJ/mol)
CO[C@H]1C[C@H](C[C@H](O)/C=C/O[C@@H]2CCCCC[C@@H]2N)S1: 7
CO[C@H]1C[C@H](C[C@@H](O)/C=C/O[C@@H]2CCCCC[C@H]2N)S1: 4
CO[C@H]1C[C@H](C[C@@H](O)/C=C\O[C@H]2CCCCC[C@H]2N)S1: 0
CO[C@H]1C[C@@H](C[C@H](O)/C=C/O[C@H]2CCCCC[C@H]2N)S1: 4

**C12H15ClO**

COc1ccc([C@H]2CC[C@H]2CCl)cc1: 5
COc1ccc([C@H]2CC[C@@H]2CCl)cc1: 0